Calculated positions (Å), a relaxed molecule. Atoms in the order of the SMILES, hydrogens last

14
C4H7BO2
O 0.687 -2.916 0.173
C 1.253 -1.905 0.511
C 1.097 -0.586 -0.176
B 0.333 0.452 0.711
C -0.659 1.445 0.074
C -1.754 0.823 -0.724
O -0.719 1.517 -1.372
H 1.910 -1.904 1.400
H 0.675 -0.703 -1.172
H 2.095 -0.135 -0.273
H 0.487 0.465 1.894
H -0.925 2.381 0.551
H -2.719 1.313 -0.717
H -1.762 -0.250 -0.877

Bonds of each atom but hydrogen, with their lengths:
O1: C2 1.207
C2: O1 1.207, C3 1.495, H8 1.105
C3: C2 1.495, B4 1.565, H9 1.088, H10 1.099
B4: C3 1.565, C5 1.541, H11 1.193
C5: B4 1.541, C6 1.491, O7 1.449, H12 1.084
C6: C5 1.491, O7 1.405, H13 1.082, H14 1.084
O7: C5 1.449, C6 1.405

Double bond: O1=C2

SMILES: O=CCB[C@@H]1CO1